# Reaction enthalpies from bond strengths, computed (gas phase, 298.15 K, bond dissociation enthalpies in kJ/mol, machine-learned potential, ±2 kJ/mol)

O=Cc1cnc(C(=O)O)cn1 + F -> O=C(O)c1cnc(F)cn1 + C=O
Broken: C-C in O=Cc1cnc(C(=O)O)cn1 388.1, F-H in F 570.3
Formed: C-F in O=C(O)c1cnc(F)cn1 524.0, C-H in C=O 368.5
ΔH = 958.4 - 892.5 = 65.9 kJ/mol

CS(=O)(=O)COC=CCC#N + ClCl -> Cl + CS(=O)(=O)C(Cl)OC=CCC#N
Broken: H-C in CS(=O)(=O)COC=CCC#N 412.3, Cl-Cl in ClCl 242.0
Formed: H-Cl in Cl 431.1, C-Cl in CS(=O)(=O)C(Cl)OC=CCC#N 325.5
ΔH = 654.3 - 756.6 = -102.3 kJ/mol